A relaxed molecule: calculated positions (nm); atoms in no particular order

atom  x (nm)   y (nm)   z (nm)
C1    -0.1927  0.1521   -0.0041
H2    -0.1297  0.1042   0.1881
H3    -0.1365  -0.1170  0.0552
H4    -0.0021  0.1611   0.0807
C5    -0.0907  0.0984   0.0864
C6    0.0645   -0.0816  0.0169
H7    0.1303   -0.0783  -0.2430
C8    0.1844   -0.1174  -0.0205
S9    0.2441   -0.1197  -0.1863
H10   0.2580   -0.1499  0.0518
N11   -0.2735  0.1925   -0.0763
C12   -0.0561  -0.0444  0.0512

Bonds of each atom but hydrogen, with their lengths:
C1: C5 0.1466, N11 0.1156
C5: C1 0.1466, H2 0.1091, H4 0.1087, C12 0.1511
C6: C8 0.1306, C12 0.1308
C8: C6 0.1306, S9 0.1762, H10 0.1082
S9: H7 0.1337, C8 0.1762
N11: C1 0.1156
C12: H3 0.1084, C5 0.1511, C6 0.1308

Double bonds: C6=C8, C6=C12
Triple bond: C1#N11

SMILES: N#CCC=C=CS

Atoms in the order of the SMILES: N11, C1, C5, C12, C6, C8, S9